**Tautomers, computed (gas phase, 298.15 K, machine-learned potential, ±2 kJ/mol)**

tautomer A	tautomer B	ΔH (A to B) (kJ/mol)	ΔG (A to B) (kJ/mol)	B at equilibrium (%)
O=C(NC=C(O)O)NCS	O=C(O)CNC(=O)NCS	-93	-95	>99
OC(O)=CN=C(O)NCS	O=C(O)CNC(=O)NCS	-156	-156	>99
OC(O)=CNC(O)=NCS	O=C(O)CNC(=O)NCS	-140	-145	>99
O=C(O)CNC(O)=NCS	O=C(O)CNC(=O)NCS	-62	-64	>99
O=CCNC(O)=NCC(=O)O	O=CCNC(=O)NCC(=O)O	-62	-66	>99
OC=CNC(O)=NC=C(O)O	O=CCNC(=O)NCC(=O)O	-178	-175	>99
O=CCN=C(O)NC=C(O)O	O=CCNC(=O)NCC(=O)O	-143	-149	>99
O=CCNC(O)=NC=C(O)O	O=CCNC(=O)NCC(=O)O	-151	-151	>99
O=CCNC(O)=NCC1CC1	O=CCNC(=O)NCC1CC1	-76	-78	>99
OC=CNC(O)=NCC1CC1	O=CCNC(=O)NCC1CC1	-90	-94	>99
OC=CN=C(O)NCC1CC1	O=CCNC(=O)NCC1CC1	-78	-79	>99
O=CCN=C(O)NCC1CC1	O=CCNC(=O)NCC1CC1	-68	-71	>99
OC=CN=C(O)NCCO	O=CCNC(=O)NCCO	-93	-86	>99
O=CCN=C(O)NCCO	O=CCNC(=O)NCCO	-75	-72	>99
O=CCNC(O)=NCCO	O=CCNC(=O)NCCO	-65	-62	>99
O=C(NC=CO)NCCO	O=CCNC(=O)NCCO	-30	-23	>99